# Computed conformers of c1ncc(CS[C@@H]2CCCSCNC2)[nH]1 (gas phase, atoms numbered as in the SMILES, hydrogens last, machine-learned potential, ±0.1 kcal/mol)

conformer  shape                                                  relative energy (kcal/mol)
1          C3-C4-C5-S6 -129°; C4-C5-S6-C7 48°; C5-S6-C7-C8 -174°  0.00
2          C3-C4-C5-S6 -126°; C4-C5-S6-C7 66°; C5-S6-C7-C8 53°    2.04
3          C3-C4-C5-S6 93°; C4-C5-S6-C7 72°; C5-S6-C7-C8 47°      2.31
4          C3-C4-C5-S6 -133°; C4-C5-S6-C7 68°; C5-S6-C7-C8 -76°   3.22
5          C3-C4-C5-S6 128°; C4-C5-S6-C7 167°; C5-S6-C7-C8 -79°   4.20